**Enthalpies of homolysis (computed, gas phase, 298.15 K, some bonds left out, from a machine-learned potential, ±2 kJ/mol)**

**N#Cc1cscc1S**

bond: radicals formed; enthalpy of homolysis (kJ/mol)
C-C: [C]#N + Sc1[c]csc1; 573
C-S: N#Cc1[c]csc1 + sulfanyl radical, [SH]; 383
C-H: N#Cc1[c]scc1S + hydrogen atom, [H]; 499
C-H: N#Cc1cs[c]c1S + hydrogen atom, [H]; 499
S-H: N#Cc1cscc1[S] + hydrogen atom, [H]; 337

**CSc1cccnc1C#N**

C-S: methyl radical, [CH3] + N#Cc1ncccc1[S]; 291
C-S: C[S] + N#Cc1[c]cccn1; 364
C-C: CSc1[c]nccc1 + [C]#N; 519
C-H: [CH2]Sc1cccnc1C#N + hydrogen atom, [H]; 401
C-H: CSc1[c]ccnc1C#N + hydrogen atom, [H]; 475
C-H: CSc1c[c]cnc1C#N + hydrogen atom, [H]; 475
C-H: CSc1cc[c]nc1C#N + hydrogen atom, [H]; 454

**O=C(OCCc1ccccc1)C(O)C1CC1**

C-O: O=[C]C(O)C1CC1 + [O]CCc1ccccc1; 429
C-C: [CH2]OC(=O)C(O)C1CC1 + benzyl radical, [CH2]c1ccccc1; 330
C-C: [CH2]COC(=O)C(O)C1CC1 + phenyl radical, [c]1ccccc1; 436
C-C: O=[C]OCCc1ccccc1 + O[CH]C1CC1; 375
C-O: O=C([CH]C1CC1)OCCc1ccccc1 + hydroxyl radical, [OH]; 365
C-C: O=C([CH]O)OCCc1ccccc1 + [CH]1CC1; 357
C-H: O=C(O[CH]Cc1ccccc1)C(O)C1CC1 + hydrogen atom, [H]; 415
C-H: O=C(OC[CH]c1ccccc1)C(O)C1CC1 + hydrogen atom, [H]; 378
C-H: O=C(OCCc1[c]cccc1)C(O)C1CC1 + hydrogen atom, [H]; 467
C-H: O=C(OCCc1c[c]ccc1)C(O)C1CC1 + hydrogen atom, [H]; 468
C-H: O=C(OCCc1cc[c]cc1)C(O)C1CC1 + hydrogen atom, [H]; 473
C-H: O=C(OCCc1ccccc1)[C](O)C1CC1 + hydrogen atom, [H]; 339
O-H: [O]C(C(=O)OCCc1ccccc1)C1CC1 + hydrogen atom, [H]; 464
C-H: O=C(OCCc1ccccc1)C(O)[C]1CC1 + hydrogen atom, [H]; 454
C-H: O=C(OCCc1ccccc1)C(O)C1[CH]C1 + hydrogen atom, [H]; 454

**O=C(O)C=CC(=O)OCOc1ccccc1**

C-O: O=[C]C=CC(=O)OCOc1ccccc1 + hydroxyl radical, [OH]; 458
C-C: O=[C]O + [CH]=CC(=O)OCOc1ccccc1; 433
C-C: [CH]=CC(=O)O + O=[C]OCOc1ccccc1; 434
C-O: O=[C]C=CC(=O)O + [O]COc1ccccc1; 360
C-O: [O]C(=O)C=CC(=O)O + [CH2]Oc1ccccc1; 379
C-O: [CH2]OC(=O)C=CC(=O)O + phenoxy radical, [O]c1ccccc1; 285
C-O: [O]COC(=O)C=CC(=O)O + phenyl radical, [c]1ccccc1; 416
O-H: [O]C(=O)C=CC(=O)OCOc1ccccc1 + hydrogen atom, [H]; 463
C-H: O=C(O)[C]=CC(=O)OCOc1ccccc1 + hydrogen atom, [H]; 473
C-H: O=C(O)C=[C]C(=O)OCOc1ccccc1 + hydrogen atom, [H]; 473
C-H: O=C(O)C=CC(=O)O[CH]Oc1ccccc1 + hydrogen atom, [H]; 413
C-H: O=C(O)C=CC(=O)OCOc1[c]cccc1 + hydrogen atom, [H]; 472
C-H: O=C(O)C=CC(=O)OCOc1c[c]ccc1 + hydrogen atom, [H]; 470
C-H: O=C(O)C=CC(=O)OCOc1cc[c]cc1 + hydrogen atom, [H]; 476